Reaction enthalpies from bond strengths (calculated, isolated molecules, 298.15 K, bond dissociation enthalpies in kJ/mol, from a machine-learned potential, ±1.9 kJ/mol):

C[Si](C)(C)N1CC1 + hydrogen peroxide (OO) → C[Si](C)(C)N1CC1O + water (O)
Broken: C-H in C[Si](C)(C)N1CC1 426.7, O-O in hydrogen peroxide (OO) 209.5
Formed: C-O in C[Si](C)(C)N1CC1O 427.5, H-O in water (O) 496.4
ΔH = 636.2 - 923.9 = -287.7 kJ/mol

ClCN1CC1 + hydrogen chloride (Cl) → dichloromethane (ClCCl) + C1CN1
Broken: C-N in ClCN1CC1 335.6, Cl-H in hydrogen chloride (Cl) 431.1
Formed: C-Cl in dichloromethane (ClCCl) 329.8, N-H in C1CN1 391.7
ΔH = 766.7 - 721.5 = 45.2 kJ/mol